# Geometry (computed, gas phase, Å, at the energy minimum)

29
C9H11N5O3S
C 2.342 -1.130 0.219
H -0.827 3.545 2.017
C 1.178 2.508 -0.104
O 1.420 2.234 -2.654
H 3.270 -0.781 -0.206
C 0.003 3.346 1.362
H -1.009 -1.554 -2.246
H -2.269 -0.468 1.756
H -2.665 -2.058 1.091
C 0.166 -2.087 1.348
H 0.138 0.272 -1.827
O 3.222 1.376 -1.162
O 1.909 3.472 0.441
H -0.671 -2.525 1.872
N 1.047 0.181 -1.396
N -0.003 2.360 0.402
N 2.454 -1.977 1.236
C -0.047 -1.198 0.291
H -3.454 -0.623 0.456
H -2.723 -1.356 -1.868
C -1.759 -1.660 -1.461
N 1.101 4.039 1.436
C -2.511 -1.008 0.841
H -1.814 -2.718 -1.207
S 1.858 1.587 -1.471
C 1.112 -0.702 -0.287
H -1.399 0.224 -0.475
C -1.423 -0.837 -0.212
N 1.356 -2.462 1.809

Structure: CC(C)c1cnncc1NS(=O)(=O)c1ncno1

20
C6H8N2O4
C -1.664 -0.831 0.196
H -0.242 -0.200 2.148
O -0.637 -0.122 -0.335
C 1.183 1.378 -0.252
N -1.629 2.747 1.166
O 0.525 0.162 1.680
H -3.105 -2.269 -0.380
N 2.636 -0.578 -0.056
O 2.390 0.420 -2.071
C -2.338 -1.661 -0.845
H -1.603 -2.286 -1.346
H 0.781 1.981 -1.061
H 2.267 -0.693 0.870
C 2.110 0.349 -0.892
O -1.960 -0.772 1.364
H -2.779 -1.004 -1.593
C 0.034 0.789 0.547
C -0.923 1.869 0.908
H 3.202 -1.298 -0.466
H 1.753 2.021 0.419

Structure: CC(=O)O[C@](O)(C#N)CC(N)=O

36
C15H19NO
H 0.123 -1.963 -2.946
C 0.086 -1.787 -1.879
H -0.980 3.925 -0.718
C -2.468 2.486 -0.287
C 3.192 -0.567 1.211
H 3.580 0.430 3.035
H -2.183 -4.133 -1.109
C -1.184 3.211 0.087
H -1.675 -2.632 0.872
C -0.920 -2.159 0.258
C -0.900 -2.407 -1.116
H 4.666 -1.008 2.635
H 0.397 1.827 -0.620
C 2.022 0.239 0.709
H 1.766 -0.452 -1.904
H -0.036 -1.128 1.913
H -3.354 1.084 -1.629
H -1.386 3.785 0.990
H 0.003 2.389 2.364
N 1.504 1.095 1.751
C -0.022 2.281 0.268
H -1.752 1.682 -2.149
H -1.860 0.518 -0.842
H 2.391 0.891 -0.092
C 0.010 -1.312 0.847
C 0.444 1.948 1.478
C -1.936 -3.290 -1.753
C 0.987 -0.686 0.079
H 3.502 -1.369 0.552
C 1.015 -0.936 -1.289
C -2.361 1.374 -1.299
O -3.528 2.793 0.215
H 1.457 0.657 2.655
H -1.586 -3.679 -2.707
C 3.840 -0.371 2.358
H -2.857 -2.735 -1.937

Structure: C=C[C@H](N/C=C/CC(C)=O)c1ccc(C)cc1

30
C13H12ClNO2Si
H -0.432 -2.191 0.192
C 3.350 0.333 -0.208
C -3.010 -0.689 1.766
H -1.433 -1.972 2.441
H -1.044 1.699 -2.407
C 1.629 1.209 1.267
C 2.418 0.268 -1.236
C -1.322 -1.590 0.325
C -3.031 -0.170 -0.573
N 3.909 0.878 2.122
C 0.713 1.134 0.226
H 1.352 1.569 2.245
O 5.046 0.491 1.893
C -1.875 -1.469 1.594
O 3.525 1.321 3.194
H -4.483 0.559 0.840
C 2.932 0.803 1.026
H 4.376 0.032 -0.346
Si -0.169 0.509 -2.411
H -1.988 -1.066 -2.920
C -1.238 -1.014 -2.128
C -1.887 -0.945 -0.776
C 1.089 0.663 -1.040
H -0.614 -1.905 -2.211
H 2.736 -0.091 -2.206
Cl -3.705 -0.524 3.343
C -3.597 -0.039 0.689
H -0.308 1.444 0.408
H -3.486 0.341 -1.411
H 0.548 0.411 -3.700

Structure: O=[N+]([O-])c1ccc([SiH2]Cc2ccc(Cl)cc2)cc1

25
C8H12NO2PS
H 2.623 0.859 -2.112
P 2.236 -0.997 -0.581
C -0.866 0.230 0.596
H 0.962 0.248 -2.308
H 0.468 1.443 -0.476
C -1.970 0.419 -0.186
O 1.471 2.053 2.371
H -1.988 1.108 -1.018
H -3.413 -1.863 1.808
S -1.163 -0.927 1.831
N 1.589 0.015 0.624
O -0.367 2.923 1.429
C 0.601 2.002 1.543
C -2.776 -1.156 1.302
H -0.218 3.568 2.132
H 0.793 -2.841 0.040
C -3.073 -0.383 0.218
H -0.056 -1.779 -1.100
C 2.001 -0.035 -2.130
H -4.032 -0.390 -0.276
C 0.906 -2.229 -0.853
C 0.470 0.914 0.485
H 1.215 -2.876 -1.675
H 2.260 0.348 1.299
H 2.328 -0.656 -2.964

Structure: CP(C)N[C@H](C(=O)O)c1cccs1